Enthalpies of isomers (computed, isolated molecules, 298.15 K):

**C17H23BrClFO3S (±0.015 eV)**

isomer: relative enthalpy (eV)
- CO[C@]1(COc2ccc(SC)cc2[C@@H](Br)CCl)CC[C@H](O)[C@H](F)C1: 0.175
- CO[C@]1(COc2ccc(SC)cc2[C@H](Br)CCl)CC[C@H](O)[C@@H](F)C1: 0.000
- CO[C@]1(COc2ccc(SC)cc2[C@H](Br)CCl)CC[C@H](O)[C@H](F)C1: 0.190

**C8H17NO2S (±0.01 eV)**

- CS(=O)(=O)[C@H]1CCCC[C@H]1CN: 0.069
- CS(=O)(=O)[C@H]1CCCC[C@@H]1CN: 0.000

**C10H12N2O4S (±0.03 eV)**

- CS(=O)(=O)[C@H](NC(=O)c1ccccc1)C(N)=O: 0.000
- C[S@](=O)CNC(=O)Cc1ccc([N+](=O)[O-])cc1: 3.739